A relaxed molecule: computed positions (Å); atoms in the order of the SMILES, hydrogens last

# C=C[C@H](O)/C=C/C(=O)[S@@](C)=O

21
C=C[C@H](O)/C=C/C(=O)[S@@](C)=O
C 3.267 0.127 -1.971
C 2.683 0.181 -0.775
C 1.497 1.055 -0.476
O 1.787 1.967 0.571
C 0.325 0.215 -0.078
C -0.229 0.268 1.141
C -1.355 -0.554 1.580
O -1.786 -0.558 2.709
S -2.197 -1.776 0.445
C -3.809 -1.004 0.658
O -1.832 -1.603 -0.983
H 4.120 -0.509 -2.152
H 2.897 0.715 -2.800
H 3.051 -0.409 0.056
H 1.223 1.594 -1.390
H 2.604 2.415 0.345
H -0.057 -0.458 -0.832
H 0.150 0.945 1.896
H -3.777 -0.009 0.220
H -4.047 -0.971 1.717
H -4.514 -1.631 0.119

Double bonds: C1=C2, C5=C6, C7=O8, S9=O11

Angles: C1–C2–C3 123°, C2–C3–O4 111°, C2–C3–C5 110°, O4–C3–C5 109°, C3–C5–C6 123°, C5–C6–C7 125°, C6–C7–O8 124°, C6–C7–S9 122°, O8–C7–S9 114°, C7–S9–C10 93°, C7–S9–O11 113°, C10–S9–O11 107°